Bonds broken and formed, calculated (isolated molecules, 298.15 K, bond dissociation enthalpies in kJ/mol, machine-learned potential, ±2 kJ/mol):

N#CC(Br)C[N+](=O)[O-] + OO → N#CC(O)Br + O=[N+]([O-])CO: ΔH -224.4 kJ/mol
  broken: C-C in N#CC(Br)C[N+](=O)[O-] 324.9, O-O in OO 209.5
  formed: C-O in N#CC(O)Br 354.9, C-O in O=[N+]([O-])CO 403.9